## Bond dissociation enthalpies, calculated (gas phase, 298.15 K, machine-learned potential, ±2 kJ/mol)

### CNc1ccccn1

bond	radicals formed	bond dissociation enthalpy (kJ/mol)
C-N	[CH3] (methyl radical) + [NH]c1ccccn1	319.6
C-N	C[NH] + [c]1ccccn1	425.2
C-H	[CH2]Nc1ccccn1 + [H] (hydrogen atom)	382.1
N-H	C[N]c1ccccn1 + [H] (hydrogen atom)	385.9
C-H	CNc1[c]cccn1 + [H] (hydrogen atom)	470.9
C-H	CNc1c[c]ccn1 + [H] (hydrogen atom)	467.9
C-H	CNc1cc[c]cn1 + [H] (hydrogen atom)	479.5
C-H	CNc1ccc[c]n1 + [H] (hydrogen atom)	447.9

### Nc1ccc(CO)cn1

bond	radicals formed	bond dissociation enthalpy (kJ/mol)
C-N	[NH2] (amino radical) + OCc1cc[c]nc1	440.8
C-C	Nc1cc[c]cn1 + [CH2]O	423.1
C-O	[CH2]c1ccc(N)nc1 + [OH] (hydroxyl radical)	340.3
N-H	[NH]c1ccc(CO)cn1 + [H] (hydrogen atom)	397.8
C-H	Nc1[c]cc(CO)cn1 + [H] (hydrogen atom)	471.8
C-H	Nc1c[c]c(CO)cn1 + [H] (hydrogen atom)	471.5
C-H	Nc1ccc([CH]O)cn1 + [H] (hydrogen atom)	352.4
O-H	Nc1ccc(C[O])cn1 + [H] (hydrogen atom)	442.2
C-H	Nc1ccc(CO)[c]n1 + [H] (hydrogen atom)	449.6

### N#CN1C=CNC=C1

bond	radicals formed	bond dissociation enthalpy (kJ/mol)
C-N	[C]#N + C1=CNC=C[N]1	312.7
C-H	N#CN1[C]=CNC=C1 + [H] (hydrogen atom)	442.7
C-H	N#CN1C=[C]NC=C1 + [H] (hydrogen atom)	440.7
N-H	N#CN1C=C[N]C=C1 + [H] (hydrogen atom)	282.8

### C=CC(=O)OCN(C)C

bond	radicals formed	bond dissociation enthalpy (kJ/mol)
C-C	[CH]=C (vinyl radical) + CN(C)CO[C]=O	430.2
C-O	C=C[C]=O + CN(C)C[O]	416.7
C-O	C=CC([O])=O + [CH2]N(C)C	359.7
C-N	[CH2]OC(=O)C=C + C[N]C	348.7
C-N	C=CC(=O)OC[N]C + [CH3] (methyl radical)	342.4
C-H	[CH]=CC(=O)OCN(C)C + [H] (hydrogen atom)	471.1
C-H	C=[C]C(=O)OCN(C)C + [H] (hydrogen atom)	469.2
C-H	C=CC(=O)O[CH]N(C)C + [H] (hydrogen atom)	411.1
C-H	[CH2]N(C)COC(=O)C=C + [H] (hydrogen atom)	394.2